**Calculated conformers (isolated molecules, atoms numbered as in the SMILES, hydrogens last, machine-learned potential, ±0.1 kcal/mol)**

O=C1O[C@H](C2CC2)C[C@@H]1Br:

conformer	shape	relative energy (kcal/mol)
1	O3-C4-C5-C6 150°	0.00
2	O3-C4-C5-C6 83°	0.13
3	O3-C4-C5-C6 34°	0.41
4	O3-C4-C5-C6 42°	0.93
5	O3-C4-C5-C6 -75°	1.15

O=NCCBr:

conformer	shape	relative energy (kcal/mol)
1	O1-N2-C3-C4 1°; N2-C3-C4-Br5 -180°	0.00
2	O1-N2-C3-C4 136°; N2-C3-C4-Br5 -69°	0.34
3	O1-N2-C3-C4 -123°; N2-C3-C4-Br5 -174°	0.79

COCC[C@H](N)c1ccc(C(F)(F)F)cc1:

conformer	shape	relative energy (kcal/mol)
1	C1-O2-C3-C4 178°; O2-C3-C4-C5 61°; C3-C4-C5-N6 -78°; C4-C5-N6-H25 172°; C4-C5-C7-C8 -94°; hydrogen bond N6-H···O2 2.13 Å	0.00
2	C1-O2-C3-C4 -176°; O2-C3-C4-C5 56°; C3-C4-C5-N6 -180°; C4-C5-N6-H25 -62°; C4-C5-C7-C8 -107°	0.51
3	C1-O2-C3-C4 71°; O2-C3-C4-C5 63°; C3-C4-C5-N6 -70°; C4-C5-N6-H25 177°; C4-C5-C7-C8 -96°; hydrogen bond N6-H···O2 2.16 Å	0.56
4	C1-O2-C3-C4 70°; O2-C3-C4-C5 54°; C3-C4-C5-N6 -179°; C4-C5-N6-H25 175°; C4-C5-C7-C8 -95°	1.05
5	C1-O2-C3-C4 177°; O2-C3-C4-C5 -65°; C3-C4-C5-N6 -67°; C4-C5-N6-H25 -71°; C4-C5-C7-C8 -128°	1.29

FC(F)(F)OC[C@H]1Cc2scnc21:

conformer	shape	relative energy (kcal/mol)
1	F1-C2-O5-C6 -61°; C2-O5-C6-C7 178°; O5-C6-C7-C8 71°	0.00
2	F1-C2-O5-C6 60°; C2-O5-C6-C7 -179°; O5-C6-C7-C8 -50°	0.66
3	F1-C2-O5-C6 -178°; C2-O5-C6-C7 -175°; O5-C6-C7-C8 -48°	0.68
4	F1-C2-O5-C6 58°; C2-O5-C6-C7 173°; O5-C6-C7-C8 -172°	1.40